(AlP)12 clusters by shape (±0.017 eV), computed:

| shape | neighbours per atom | length × width × height (Å) | energy above the lowest of the shapes tried (eV) |
| --- | --- | --- | --- |
| hollow cage | 3.0 | 6.5 × 6.5 × 6.4 | 0.00 |
| stack of 2 rings of 12 atoms | 3.0 | 8.6 × 8.5 × 2.8 | 6.53 |
| stack of 3 rings of 8 atoms | 3.3 | 6.1 × 6.1 × 4.9 | 4.58 |
| block of 2 × 2 × 6 atoms | 3.7 | 11.9 × 3.5 × 3.3 | 4.53 |
| stack of 4 rings of 6 atoms | 3.5 | 7.3 × 5.3 × 4.6 | 3.23 |

Lowest (Å):
P (0.46, 0.24, 3.79); Al (0.10, -1.74, 2.63); Al (2.19, 0.06, 2.26); P (2.30, -2.25, 2.09); Al (-0.91, 1.57, 2.57); P (-1.83, -2.72, 1.97); Al (-2.85, -0.86, 1.04); P (-3.09, 1.24, 1.87); P (3.27, 1.67, 1.08); P (-0.44, 3.52, 1.41); Al (1.40, 2.80, 0.30); Al (2.04, -2.40, -0.16); Al (2.85, 0.84, -1.05); P (3.10, -1.26, -1.87); Al (-1.39, -2.82, -0.30); P (0.45, -3.54, -1.41); P (-3.26, -1.69, -1.08); Al (-2.04, 2.39, 0.15); P (-2.29, 2.23, -2.09); Al (-2.19, -0.08, -2.27); P (1.84, 2.71, -1.98); Al (-0.10, 1.72, -2.63); Al (0.92, -1.59, -2.57); P (-0.45, -0.25, -3.79)